Relaxed molecules: calculated positions (bohr); atoms in no particular order

{"atoms": ["H", "C", "H", "H", "C", "N", "O", "O", "S", "H", "H", "C", "H", "H", "C", "C", "C", "H", "H"],
 "positions": [[-2.742, 1.729, 2.428], [-4.649, -1.24, 0.614], [4.966, 0.886, -3.682], [2.3, 2.927, -4.11], [-2.925, -0.318, 2.564], [0.772, -1.843, -2.251], [5.122, 1.17, 1.637], [1.383, 3.921, 1.016], [2.968, 1.891, 0.157], [-7.249, -2.74, -2.442], [-0.433, -3.347, -2.181], [-0.294, -1.537, 2.347], [5.174, 4.15, -2.798], [0.871, -0.928, 3.931], [3.945, 2.509, -2.959], [0.976, -0.833, -0.094], [-6.013, -2.055, -1.017], [-3.703, -0.751, 4.42], [-0.466, -3.589, 2.42]]}

SMILES: C#CCCC(=N)S(C)(=O)=O

---

{"atoms": ["C", "H", "H", "H", "C", "N", "H", "H", "H", "H", "C", "H", "C", "H", "C", "C", "H", "C", "H", "H", "O", "H", "H", "C", "C", "H", "C"],
 "positions": [[4.677, 2.252, 3.775], [-4.648, -2.79, -3.943], [6.54, 1.56, 3.204], [1.326, 2.427, -2.636], [-1.744, 1.638, 3.792], [-1.273, 0.74, 5.729], [-4.415, 3.171, 1.394], [-3.007, 1.634, -2.479], [-1.34, 4.427, 1.056], [2.825, -1.451, -4.732], [-1.966, 0.845, -0.874], [4.512, -0.406, -0.433], [1.08, -1.434, -3.661], [-1.943, -2.684, 1.137], [2.717, 0.246, 0.376], [0.799, 0.639, -1.736], [-4.981, -1.568, 0.446], [-2.412, 2.692, 1.322], [3.841, 0.934, 5.127], [-3.494, -5.348, -2.21], [3.09, 2.561, 1.65], [2.072, -1.208, 1.703], [-0.294, -4.613, -5.552], [-3.075, -1.759, -0.321], [-0.653, -3.214, -4.101], [4.878, 4.091, 4.661], [-3.107, -3.381, -2.696]]}

SMILES: COC[C@H]1C=CCC[C@H]1CC#N